Tautomeric equilibria, computed (gas phase, 298.15 K, ±0.6 kcal/mol)

tautomer A	tautomer B	ΔH (A to B) (kcal/mol)	ΔG (A to B) (kcal/mol)	B at equilibrium (%)
CC(=O)Nc1ccc(S(C)(=O)=O)cc1	C=C(O)Nc1ccc(S(C)(=O)=O)cc1	23.7	24.3	<1
CC(=O)Oc1ccc(-c2ccccc2)cc1	C=C(O)Oc1ccc(-c2ccccc2)cc1	24.3	24.8	<1
CC(=O)Oc1ccc(-c2ccncc2)cc1	C=C(O)Oc1ccc(-c2ccncc2)cc1	24.5	25.0	<1
CC(=O)Oc1ccc(C(C)=O)cc1	C=C(O)Oc1ccc(C(=C)O)cc1	36.8	37.6	<1
CC(=O)Oc1ccc(C(C)=O)cc1	C=C(O)c1ccc(OC(C)=O)cc1	12.5	12.8	<1
CC(=O)Oc1ccc(C(C)=O)cc1	C=C(O)Oc1ccc(C(C)=O)cc1	24.6	25.1	<1
CC(=O)Oc1ccc(C2CC2)cc1	C=C(O)Oc1ccc(C2CC2)cc1	24.2	24.7	<1
CC(=O)Oc1ccc(C=[N+]=[N-])cc1	C=C(O)Oc1ccc(C=[N+]=[N-])cc1	24.3	24.8	<1